Isomers (computed, gas phase, 298.15 K)

C10H15N3OS (±0.7 kcal/mol):

isomer: ΔH relative to the lowest isomer listed (kcal/mol)
C[C@]1(Sc2cncnn2)CCCOCC1: 0.0
CCO[C@H]1CS[C@H](Cc2ccnnn2)C1: 8.4

C11H18N4OS (±0.3 kcal/mol):

C(=N/OCCC[C@H]1CCCSC1)/c1cn[nH]n1: 0.0
C(=N\OCCC[C@H]1CCCSC1)/c1cn[nH]n1: 0.9

C14H11Br (±0.7 kcal/mol):

Brc1cccc(/C=C/c2ccccc2)c1: 0.0
C=Cc1c(Br)cccc1-c1ccccc1: 4.7